## Proton affinities, calculated (gas phase, 298.15 K, machine-learned potential, ±0.02 eV)

### [N-]=[N+]=NCC(=O)Cc1ccccc1

ion formed: atom; proton affinity (eV)
- [N-]=[N+]=NCC(=[OH+])Cc1ccccc1: O; 8.718

### C#CC(C=C)OC=CCO

- C#CC(C=C)[OH+]C=CCO: O; 8.901
- C#CC(C=C)OC=CC[OH2+]: O; 8.850

### CC(=O)Nc1ccc2ccc(OC(C)=O)nc2c1

- CC(=O)Nc1ccc2ccc(OC(C)=O)[nH+]c2c1: N; 10.196
- CC(=O)Oc1ccc2ccc(NC(C)=[OH+])cc2n1: O; 9.341
- CC(=O)Nc1ccc2ccc([OH+]C(C)=O)nc2c1: O; 8.187

### CS(=O)c1cnc[nH]1

- CS(=O)c1c[nH+]c[nH]1: N; 9.650
- CS(=[OH+])c1cnc[nH]1: O; 9.096

### ON=CCCF

- O[NH+]=CCCF: N; 8.836
- [OH2+]N=CCCF: O; 7.943

### NCCC(=O)Nc1cccc(Cl)c1

- [NH3+]CCC(=O)Nc1cccc(Cl)c1: N; 9.807

### NC(=O)CC#CCCO

- NC(=[OH+])CC#CCCO: O; 9.506

### CC(=O)c1ccc(S(C)(=O)=O)c([N+](=O)[O-])c1

- CC(=O)c1ccc(S(C)(=O)=[OH+])c([N+](=O)[O-])c1: O; 8.377
- CC(=[OH+])c1ccc(S(C)(=O)=O)c([N+](=O)[O-])c1: O; 8.264

### CCc1ccc([N+](=O)[O-])nn1

- CCc1ccc([N+](=O)[O-])n[nH+]1: N; 9.191
- CCc1ccc([N+](=O)[O-])[nH+]n1: N; 9.098

### O=C(c1cnc(C=CN2CCc3ccccc32)cn1)c1ncco1

- O=C(c1cnc(C=CN2CCc3ccccc32)c[nH+]1)c1ncco1: N; 10.218
- [OH+]=C(c1cnc(C=CN2CCc3ccccc32)cn1)c1ncco1: O; 9.956
- O=C(c1c[nH+]c(C=CN2CCc3ccccc32)cn1)c1ncco1: N; 9.953
- O=C(c1cnc(C=CN2CCc3ccccc32)cn1)c1[nH+]cco1: N; 9.917
- O=C(c1cnc(C=C[NH+]2CCc3ccccc32)cn1)c1ncco1: N; 9.647

### CC(=O)OCCCCC=O

- CC(=[OH+])OCCCCC=O: O; 9.143
- CC(=O)OCCCCC=[OH+]: O; 9.043
- CC(=O)[OH+]CCCCC=O: O; 8.757

### N#Cc1ccc(NC(=O)NC2CC2)cc1

- N#Cc1ccc(NC(=[OH+])NC2CC2)cc1: O; 9.257